## Conformers, calculated (gas phase, atoms numbered as in the SMILES, hydrogens last, ±0.004 eV)

### C=CO[C@@H](/C=C/OC(C)=O)c1ccc(C)cc1

| conformer | shape | energy above the lowest (eV) |
| --- | --- | --- |
| 1 | C1-C2-O3-C4 3°; C2-O3-C4-C5 164°; O3-C4-C5-C6 -1°; C5-C6-O7-C8 176°; C6-O7-C8-C9 178° | 0.000 |
| 2 | C1-C2-O3-C4 1°; C2-O3-C4-C5 78°; O3-C4-C5-C6 -126°; C5-C6-O7-C8 -178°; C6-O7-C8-C9 179° | 0.017 |
| 3 | C1-C2-O3-C4 172°; C2-O3-C4-C5 168°; O3-C4-C5-C6 128°; C5-C6-O7-C8 -179°; C6-O7-C8-C9 -179° | 0.024 |
| 4 | C1-C2-O3-C4 -1°; C2-O3-C4-C5 78°; O3-C4-C5-C6 129°; C5-C6-O7-C8 179°; C6-O7-C8-C9 180° | 0.026 |
| 5 | C1-C2-O3-C4 -6°; C2-O3-C4-C5 83°; O3-C4-C5-C6 4°; C5-C6-O7-C8 179°; C6-O7-C8-C9 179° | 0.052 |

### C=CO[C@@H](/C=C\OC(C)=O)c1ccc(C)cc1

| conformer | shape | energy above the lowest (eV) |
| --- | --- | --- |
| 1 | C1-C2-O3-C4 1°; C2-O3-C4-C5 77°; O3-C4-C5-C6 -128°; C5-C6-O7-C8 -180°; C6-O7-C8-C9 -178° | 0.000 |
| 2 | C1-C2-O3-C4 1°; C2-O3-C4-C5 77°; O3-C4-C5-C6 -129°; C5-C6-O7-C8 174°; C6-O7-C8-C9 180° | 0.001 |
| 3 | C1-C2-O3-C4 176°; C2-O3-C4-C5 171°; O3-C4-C5-C6 -141°; C5-C6-O7-C8 178°; C6-O7-C8-C9 179° | 0.058 |
| 4 | C1-C2-O3-C4 -169°; C2-O3-C4-C5 69°; O3-C4-C5-C6 -116°; C5-C6-O7-C8 179°; C6-O7-C8-C9 180° | 0.068 |